## Computed proton affinities (isolated molecules, 298.15 K, ±1.8 kJ/mol)

### CNc1ccsc1

ion formed,atom,proton affinity (kJ/mol)
C[NH2+]c1ccsc1,N,903.9

### CNc1ccsn1

ion formed,atom,proton affinity (kJ/mol)
CNc1ccs[nH+]1,N,930.0
C[NH2+]c1ccsn1,N,883.8

### CNc1cn[nH]n1

ion formed,atom,proton affinity (kJ/mol)
CNc1cn[nH][nH+]1,N,881.3
C[NH2+]c1cn[nH]n1,N,875.5
CNc1c[nH+][nH]n1,N,863.4

### CNc1cnc(C(=O)C2(B(O)O)CCC2(O)OC)cc1C

ion formed,atom,proton affinity (kJ/mol)
CNc1c[nH+]c(C(=O)C2(B(O)O)CCC2(O)OC)cc1C,N,970.6
CNc1cnc(C(=[OH+])C2(B(O)O)CCC2(O)OC)cc1C,O,939.5
C[NH2+]c1cnc(C(=O)C2(B(O)O)CCC2(O)OC)cc1C,N,863.3